## Geometry (computed, gas phase, Å, at the energy minimum)

19
C5H10ClNO2
H 1.1739 -1.3591 -0.8871
H 2.3351 -0.6136 2.3999
N -1.0438 -0.2297 -2.0242
H 0.5363 1.8954 -0.3066
O -0.8896 -1.6023 -2.2997
C -0.3783 0.0943 -0.9823
Cl -1.4336 3.3831 1.1790
C 0.4344 -0.9084 -0.2149
H -2.3690 1.3611 0.4508
H 1.2987 -1.9993 1.9885
H -0.9638 1.1105 1.5138
H -0.2159 -1.7221 0.1281
H 2.6699 -1.5730 0.9401
H -1.4247 -1.7114 -3.0884
H -0.8644 2.1131 -1.3720
C -1.3519 1.6725 0.6709
C 1.8833 -1.1684 1.5833
C -0.4590 1.5275 -0.5499
O 1.0623 -0.2699 0.8704

Structure: COC/C(CCCl)=N\O

12
C5H5FO
H 0.4553 -0.5646 -0.9954
O -1.6423 0.0957 0.6146
H 4.2229 0.5018 0.7635
C -2.0628 -0.1873 -0.6717
C -0.3025 0.2307 0.8131
H -3.1384 -0.0507 -0.6853
C 0.6713 -0.0959 -0.0466
H -0.0950 0.6462 1.7870
C 3.2005 0.3324 0.5348
F -1.7949 -1.4944 -0.9990
H -1.5497 0.4448 -1.3971
C 2.0355 0.1412 0.2819

Structure: C#C/C=C/OCF

12
C5H5FO
C 0.8656 -1.1556 -0.3979
C -0.9503 -2.1130 -2.0378
H 1.4996 0.3238 0.9805
F -0.6221 1.4366 2.3536
C 0.7298 -0.0280 0.3062
H 1.7854 -1.7084 -0.2821
H -1.6828 -2.5020 -2.6998
C -0.4092 1.8357 1.0569
H -1.2418 2.4578 0.7479
C -0.1253 -1.6618 -1.2808
O -0.3885 0.7412 0.2145
H 0.5396 2.3736 1.0387

Structure: C#C/C=C\OCF

31
C16H13NO
N -3.3138 -2.5962 5.5624
C -1.0680 -0.9432 -1.5848
C -1.0244 -1.2633 3.2637
C -0.5101 -0.8049 2.0611
C -3.1307 -1.7315 2.1737
H 0.7326 0.9649 -3.7306
H -0.7947 -0.9786 -3.7083
C -1.2908 -0.8034 0.9012
C 1.6190 2.4147 -1.5821
H -0.4138 -1.2706 4.1547
H 3.4320 0.4472 -2.2499
H -4.1502 -2.0839 2.2273
H 1.8368 2.7322 -2.6018
C -2.8765 -2.2079 4.5626
C 2.8981 1.9961 -0.8755
C 0.3247 0.6072 -2.7942
H -1.7204 -1.8055 -1.5798
H 4.7072 0.8751 -1.0752
C 0.6633 1.2460 -1.6045
H 0.5145 -0.4633 2.0166
H 4.3325 1.9426 -2.4481
O 3.0586 2.2164 0.3042
C -2.3385 -1.7297 3.3226
C -0.7363 -0.3167 -0.3796
H -3.2301 -1.2540 0.0942
C 3.9137 1.2609 -1.7067
H 0.3891 1.2807 0.5168
C -2.6058 -1.2715 0.9765
C 0.1309 0.7751 -0.4052
C -0.5396 -0.4832 -2.7822
H 1.1906 3.2485 -1.0292

Structure: CC(=O)Cc1cccc(-c2ccc(C#N)cc2)c1